Effects of one substituent, calculated (gas phase, 298.15 K, machine-learned potential, ±0.02 eV):

Bond dissociation enthalpy

| substituent | molecule | product | bond dissociation enthalpy (eV) |
| --- | --- | --- | --- |
| methoxycarbonyl | COC(=O)C(O)C(=O)CCCl | COC(=O)C(O)[C]=O + [CH2]CCl | 3.708 |
| H | O=C(CO)CCCl | O=[C]CO + [CH2]CCl | 3.714 |
| chloromethyl | O=C(CCCl)C(O)CCl | O=[C]C(O)CCl + [CH2]CCl | 3.719 |
| fluoromethyl | O=C(CCCl)C(O)CF | O=[C]C(O)CF + [CH2]CCl | 3.720 |
| 2-hydroxyethyl | O=C(CCCl)C(O)CCO | O=[C]C(O)CCO + [CH2]CCl | 3.722 |
| mercapto | O=C(CCCl)C(O)S | O=[C]C(O)S + [CH2]CCl | 3.756 |

| substituent | molecule | product | bond dissociation enthalpy (eV) |
| --- | --- | --- | --- |
| carbamoyl | CC(=O)Nc1c[nH]c2cc(C(N)=O)ccc12 | CC(=O)Nc1c[nH]c2cc(C(N)=O)[c]cc12 + [H] | 4.827 |
| tert-butyl | CC(=O)Nc1c[nH]c2cc(C(C)(C)C)ccc12 | CC(=O)Nc1c[nH]c2cc(C(C)(C)C)[c]cc12 + [H] | 4.852 |
| acetyl | CC(=O)Nc1c[nH]c2cc(C(C)=O)ccc12 | CC(=O)Nc1c[nH]c2cc(C(C)=O)[c]cc12 + [H] | 4.875 |
| methylthio | CSc1ccc2c(NC(C)=O)c[nH]c2c1 | CSc1[c]cc2c(NC(C)=O)c[nH]c2c1 + [H] | 4.891 |
| mercapto | CC(=O)Nc1c[nH]c2cc(S)ccc12 | CC(=O)Nc1c[nH]c2cc(S)[c]cc12 + [H] | 4.921 |
| acetamido | CC(=O)Nc1ccc2c(NC(C)=O)c[nH]c2c1 | CC(=O)Nc1[c]cc2c(NC(C)=O)c[nH]c2c1 + [H] | 4.922 |
| hydroxy | CC(=O)Nc1c[nH]c2cc(O)ccc12 | CC(=O)Nc1c[nH]c2cc(O)[c]cc12 + [H] | 4.933 |
| amino | CC(=O)Nc1c[nH]c2cc(N)ccc12 | CC(=O)Nc1c[nH]c2cc(N)[c]cc12 + [H] | 4.934 |
| methoxycarbonyl | COC(=O)c1ccc2c(NC(C)=O)c[nH]c2c1 | COC(=O)c1[c]cc2c(NC(C)=O)c[nH]c2c1 + [H] | 4.952 |
| acetoxy | CC(=O)Nc1c[nH]c2cc(OC(C)=O)ccc12 | CC(=O)Nc1c[nH]c2cc(OC(C)=O)[c]cc12 + [H] | 4.970 |
| chloro | CC(=O)Nc1c[nH]c2cc(Cl)ccc12 | CC(=O)Nc1c[nH]c2cc(Cl)[c]cc12 + [H] | 4.986 |
| cyano | CC(=O)Nc1c[nH]c2cc(C#N)ccc12 | CC(=O)Nc1c[nH]c2cc(C#N)[c]cc12 + [H] | 4.988 |

Deprotonation enthalpy

| substituent | molecule | product | deprotonation enthalpy (eV) |
| --- | --- | --- | --- |
| nitro | CC(C)(C)CNC[N+](=O)[O-] | CC(C)(C)CN[CH-][N+](=O)[O-] | 15.393 |
| formyl | CC(C)(C)CNCC=O | CC(C)(C)CN[CH-]C=O | 15.616 |
| acetyl | CC(=O)CNCC(C)(C)C | CC(=O)[CH-]NCC(C)(C)C | 15.722 |
| carboxy | CC(C)(C)CNCC(=O)O | CC(C)(C)CN[CH-]C(=O)O | 15.906 |
| methylsulfonyl | CC(C)(C)CNCS(C)(=O)=O | CC(C)(C)CN[CH-]S(C)(=O)=O | 15.981 |
| methoxycarbonyl | COC(=O)CNCC(C)(C)C | COC(=O)[CH-]NCC(C)(C)C | 16.033 |
| cyano | CC(C)(C)CNCC#N | CC(C)(C)CN[CH-]C#N | 16.206 |
| carbamoyl | CC(C)(C)CNCC(N)=O | CC(C)(C)CN[CH-]C(N)=O | 16.230 |